Electron affinities of radicals, computed (gas phase, 298.15 K, from a machine-learned potential, ±0.5 kcal/mol)

radical	anion	electron affinity (kcal/mol)
C=C[C]1CC([N+](=O)[O-])OC1=O	C=C[C-]1CC([N+](=O)[O-])OC1=O	56.5
C=C[C]1CC(c2ccccc2)OC1=O	C=C[C-]1CC(c2ccccc2)OC1=O	46.3
[CH2]C(=O)C1CC(Br)OC1=O	[CH2-]C(=O)C1CC(Br)OC1=O	59.5
CC(=O)[C]1CC(Br)OC1=O	CC(=O)[C-]1CC(Br)OC1=O	74.4
[CH2]C(=O)C1CC(C#N)C(=O)O1	[CH2-]C(=O)C1CC(C#N)C(=O)O1	63.1
CC(=O)[C]1CC(C#N)C(=O)O1	CC(=O)[C-]1CC(C#N)C(=O)O1	54.8
CC(=O)C1C[C](C#N)C(=O)O1	CC(=O)C1C[C-](C#N)C(=O)O1	72.4
[CH2]C(=O)C1CC(C(=O)O)C(=O)O1	[CH2-]C(=O)C1CC(C(=O)O)C(=O)O1	67.9
CC(=O)[C]1CC(C(=O)O)C(=O)O1	CC(=O)[C-]1CC(C(=O)O)C(=O)O1	54.1
CC(=O)C1C[C](C(=O)O)C(=O)O1	CC(=O)C1C[C-](C(=O)O)C(=O)O1	78.4
CC(=O)C1CC(C([O])=O)C(=O)O1	CC(=O)C1CC(C(=O)[O-])C(=O)O1	99.1
[CH2]C(=O)C1CC(C(=O)O)OC1=O	[CH2-]C(=O)C1CC(C(=O)O)OC1=O	57.4
CC(=O)[C]1CC(C(=O)O)OC1=O	CC(=O)[C-]1CC(C(=O)O)OC1=O	76.5
CC(=O)C1C[C](C(=O)O)OC1=O	CC(=O)C1C[C-](C(=O)O)OC1=O	47.3
CC(=O)C1CC(C([O])=O)OC1=O	CC(=O)C1CC(C(=O)[O-])OC1=O	98.6